Reaction enthalpies from bond strengths, computed (isolated molecules, 298.15 K, bond dissociation enthalpies in kcal/mol, from a machine-learned potential, ±0.5 kcal/mol)

CC(=O)Oc1cc2cccc(N)c2[nH]1 + hydrogen, [H][H] -> acetic acid, CC(=O)O + Nc1cccc2cc[nH]c12: ΔH -17.8 kcal/mol
  broken: O-C in CC(=O)Oc1cc2cccc(N)c2[nH]1 106.3, H-H in hydrogen, [H][H] 104.1
  formed: O-H in acetic acid, CC(=O)O 109.3, C-H in Nc1cccc2cc[nH]c12 118.9

Cc1ncc(CN)cn1 + hydrogen bromide, Br -> NCBr + Cc1ncccn1: ΔH 1.6 kcal/mol
  broken: C-C in Cc1ncc(CN)cn1 97.1, Br-H in hydrogen bromide, Br 87.2
  formed: C-Br in NCBr 68.1, C-H in Cc1ncccn1 114.6

SCCCC1CC1 + chlorine, ClCl -> SCCl + ClCCC1CC1: ΔH -20.0 kcal/mol
  broken: C-C in SCCCC1CC1 83.4, Cl-Cl in chlorine, ClCl 57.8
  formed: C-Cl in SCCl 76.0, C-Cl in ClCCC1CC1 85.2

CC(O)CC(=O)O + water, O -> O=C(O)CO + ethanol, CCO: ΔH 18.6 kcal/mol
  broken: C-C in CC(O)CC(=O)O 85.3, O-H in water, O 118.6
  formed: C-O in O=C(O)CO 90.6, C-H in ethanol, CCO 94.7